Computed conformers (isolated molecules, atoms numbered as in the SMILES, hydrogens last, machine-learned potential, ±0.004 eV)

CS(=O)(=O)c1cccc(NC(=O)CCl)c1

conformer,shape,ΔE (eV)
1,C1-S2-C5-C6 85°; C8-C9-N10-C11 -2°; C9-N10-C11-O12 0°; N10-C11-C13-Cl14 1°,0.000
2,C1-S2-C5-C6 -101°; C8-C9-N10-C11 164°; C9-N10-C11-O12 2°; N10-C11-C13-Cl14 4°,0.020

CC(=O)C[C@@H](COC(C)=O)OC(C)=O

conformer,shape,ΔE (eV)
1,C1-C2-C4-C5 -163°; C2-C4-C5-C6 67°; C4-C5-C6-O7 63°; C5-C6-O7-C8 -96°; C6-O7-C8-C9 -177°,0.000
2,C1-C2-C4-C5 -48°; C2-C4-C5-C6 -177°; C4-C5-C6-O7 -179°; C5-C6-O7-C8 77°; C6-O7-C8-C9 -173°,0.004
3,C1-C2-C4-C5 -163°; C2-C4-C5-C6 80°; C4-C5-C6-O7 -77°; C5-C6-O7-C8 91°; C6-O7-C8-C9 -176°,0.027
4,C1-C2-C4-C5 167°; C2-C4-C5-C6 169°; C4-C5-C6-O7 56°; C5-C6-O7-C8 -99°; C6-O7-C8-C9 -178°,0.029
5,C1-C2-C4-C5 -179°; C2-C4-C5-C6 69°; C4-C5-C6-O7 52°; C5-C6-O7-C8 173°; C6-O7-C8-C9 -179°,0.045

CC(C)(C)C(=O)/C=C/[C@@H](O)C#N

conformer,shape,ΔE (eV)
1,C1-C2-C5-O6 120°; C2-C5-C7-C8 -180°; C7-C8-C9-O10 -122°; C8-C9-O10-H25 58°,0.000
2,C1-C2-C5-O6 -118°; C2-C5-C7-C8 174°; C7-C8-C9-O10 -1°; C8-C9-O10-H25 178°,0.042
3,C1-C2-C5-O6 120°; C2-C5-C7-C8 179°; C7-C8-C9-O10 115°; C8-C9-O10-H25 62°,0.082
4,C1-C2-C5-O6 122°; C2-C5-C7-C8 167°; C7-C8-C9-O10 -8°; C8-C9-O10-H25 -68°,0.104
5,C1-C2-C5-O6 122°; C2-C5-C7-C8 -6°; C7-C8-C9-O10 5°; C8-C9-O10-H25 64°,0.183

CC(=O)OCOC(=O)[C@@H](O)S

conformer,shape,ΔE (eV)
1,C1-C2-O4-C5 175°; C2-O4-C5-O6 -81°; O4-C5-O6-C7 -79°; C5-O6-C7-O8 -10°; O6-C7-C9-O10 151°; hydrogen bond O10-H···O8 2.21 Å,0.000
2,C1-C2-O4-C5 176°; C2-O4-C5-O6 -80°; O4-C5-O6-C7 -80°; C5-O6-C7-O8 -9°; O6-C7-C9-O10 150°; hydrogen bond O10-H···O8 2.22 Å,0.002
3,C1-C2-O4-C5 -179°; C2-O4-C5-O6 82°; O4-C5-O6-C7 84°; C5-O6-C7-O8 1°; O6-C7-C9-O10 161°,0.057
4,C1-C2-O4-C5 179°; C2-O4-C5-O6 -80°; O4-C5-O6-C7 178°; C5-O6-C7-O8 1°; O6-C7-C9-O10 164°; hydrogen bond O10-H···O8 2.17 Å,0.085
5,C1-C2-O4-C5 -178°; C2-O4-C5-O6 177°; O4-C5-O6-C7 -79°; C5-O6-C7-O8 -4°; O6-C7-C9-O10 162°,0.096